Conformers, computed (isolated molecules, atoms numbered as in the SMILES, hydrogens last, ±0.004 eV)

NNc1cc([N+](=O)[O-])cnn1

conformer: shape, ΔE (eV)
1: H12-N1-N2-C3 -99°; N1-N2-C3-C4 -25°; C4-C5-N6-O7 -1°, 0.000
2: H12-N1-N2-C3 82°; N1-N2-C3-C4 168°; C4-C5-N6-O7 -180°, 0.007
3: H12-N1-N2-C3 -40°; N1-N2-C3-C4 -22°; C4-C5-N6-O7 180°, 0.050

CS[C@H]1CCC[C@H](C(=O)O)O1

1: C1-S2-C3-C4 179°; C6-C7-C8-O9 11°; C7-C8-O10-H23 -179°; S2 on C3 axial; C8 on C7 equatorial, 0.000
2: C1-S2-C3-C4 173°; C6-C7-C8-O9 27°; C7-C8-O10-H23 -176°; S2 on C3 equatorial; C8 on C7 axial, 0.050
3: C1-S2-C3-C4 70°; C6-C7-C8-O9 51°; C7-C8-O10-H23 1°; S2 on C3 axial; C8 on C7 equatorial; hydrogen bond O10-H···O11 1.90 Å, 0.087
4: C1-S2-C3-C4 -61°; C6-C7-C8-O9 -115°; C7-C8-O10-H23 180°; S2 on C3 equatorial; C8 on C7 axial, 0.093
5: C1-S2-C3-C4 173°; C6-C7-C8-O9 50°; C7-C8-O10-H23 2°; hydrogen bond O10-H···O11 1.91 Å, 0.102

CS[C@H]1CCC[C@@H](C(=O)O)O1

1: C1-S2-C3-C4 171°; C6-C7-C8-O9 -62°; C7-C8-O10-H23 1°; S2 on C3 equatorial; C8 on C7 equatorial; hydrogen bond O10-H···O11 1.89 Å, 0.000
2: C1-S2-C3-C4 -56°; C6-C7-C8-O9 -49°; C7-C8-O10-H23 -1°; S2 on C3 equatorial; C8 on C7 equatorial; hydrogen bond O10-H···O11 1.90 Å, 0.037
3: C1-S2-C3-C4 176°; C6-C7-C8-O9 -17°; C7-C8-O10-H23 179°; S2 on C3 equatorial; C8 on C7 equatorial, 0.092
4: C1-S2-C3-C4 178°; C6-C7-C8-O9 117°; C7-C8-O10-H23 180°; S2 on C3 equatorial; C8 on C7 equatorial, 0.098

C1CO[C@]23CCC[C@H]2CC[C@H]3C1

1: C5 on C4 axial; C8 on C4 equatorial; C10 on C11 equatorial, 0.000
2: C5 on C4 axial; C8 on C4 equatorial; C10 on C11 equatorial, 0.070

C1CO[C@]23CCC[C@H]2CC[C@@H]3C1

1: C5 on C4 axial; C8 on C4 equatorial; C10 on C11 axial, 0.000
2: differs in other angles, 0.074
3: differs in other angles, 0.144

C[C@H]1CN(C(=O)N[C@H]2NCC[C@@H]3CCNC[C@@H]32)[C@H]2CC[C@@H]12

1: C3-N4-C5-O6 -5°; N4-C5-N7-C8 -171°; C5-N7-C8-N9 156°; N7 on C8 axial; C13 on C12 equatorial; C16 on C17 axial; C11 on C12 axial; C8 on C17 equatorial, 0.000
2: C3-N4-C5-O6 -6°; N4-C5-N7-C8 -168°; C5-N7-C8-N9 154°; N7 on C8 axial; C13 on C12 equatorial; C16 on C17 axial; C11 on C12 axial; C8 on C17 equatorial, 0.000
3: C3-N4-C5-O6 168°; N4-C5-N7-C8 -166°; C5-N7-C8-N9 156°; N7 on C8 axial; C13 on C12 equatorial; C16 on C17 axial; C11 on C12 axial; C8 on C17 equatorial, 0.018
4: C3-N4-C5-O6 2°; N4-C5-N7-C8 170°; C5-N7-C8-N9 137°, 0.272